**Vibrations (computed, gas phase, harmonic)**

CNc1ccc(OC(=O)c2cccc(C(=O)OC)c2)cc1, C16H15NO4

Frequencies (harmonic, cm-1): 7, 29, 34, 44, 53, 77, 105, 112, 155, 163, 172, 185, 214, 218, 248, 300, 332, 348, 366, 393, 414, 424, 428, 447, 480, 482, 528, 532, 598, 646, 665, 686, 711, 734, 741, 782, 795, 813, 817, 846, 848, 868, 910, 948, 957, 960, 978, 1014, 1018, 1018, 1029, 1082, 1093, 1113, 1120, 1154, 1154, 1178, 1180, 1187, 1188, 1225, 1239, 1265, 1294, 1326, 1329, 1346, 1350, 1351, 1434, 1460, 1469, 1480, 1496, 1498, 1508, 1516, 1522, 1535, 1559, 1640, 1645, 1651, 1667, 1779, 1794, 3000, 3067, 3083, 3139, 3149, 3174, 3182, 3196, 3199, 3207, 3210, 3215, 3217, 3239, 3619
Zero-point energy: 177.8 kcal/mol
Entropy at 298.15 K (vibrations below 60 cm^-1 counted as 60): 600.9 J/(mol K)
Rotational constants (GHz): 0.677, 0.119, 0.105

CO[C@@H]1CSC[C@@H]1N(C)C(F)F, C7H13F2NOS

Frequencies (harmonic, cm-1): 47, 73, 97, 111, 144, 156, 185, 198, 213, 227, 287, 319, 347, 377, 445, 536, 539, 610, 672, 695, 734, 779, 858, 902, 926, 934, 998, 1012, 1033, 1079, 1102, 1112, 1138, 1152, 1160, 1186, 1199, 1227, 1240, 1246, 1269, 1297, 1335, 1343, 1352, 1389, 1434, 1451, 1479, 1480, 1488, 1493, 1503, 1505, 1512, 1525, 3007, 3014, 3018, 3056, 3069, 3071, 3083, 3103, 3129, 3146, 3147, 3153, 3190
Zero-point energy: 129.1 kcal/mol
Entropy at 298.15 K (vibrations below 60 cm^-1 counted as 60): 469.1 J/(mol K)
Rotational constants (GHz): 1.251, 0.586, 0.486

CO[C@@H]1CSC[C@H]1N(C)C(F)F, C7H13F2NOS

Frequencies (harmonic, cm-1): 47, 62, 80, 94, 116, 163, 173, 182, 221, 234, 290, 318, 342, 395, 439, 514, 520, 567, 593, 721, 760, 786, 830, 901, 924, 1000, 1010, 1024, 1047, 1085, 1102, 1128, 1140, 1159, 1168, 1181, 1201, 1223, 1243, 1266, 1280, 1290, 1324, 1355, 1371, 1389, 1432, 1446, 1473, 1478, 1497, 1498, 1504, 1508, 1526, 1532, 2998, 3009, 3036, 3048, 3075, 3077, 3090, 3119, 3131, 3138, 3140, 3145, 3154
Zero-point energy: 129.1 kcal/mol
Entropy at 298.15 K (vibrations below 60 cm^-1 counted as 60): 477.2 J/(mol K)
Rotational constants (GHz): 1.081, 0.592, 0.430